# Geometry and vibrations, calculated (isolated molecules, Å, at the energy minimum)

## CC(C)COC(=O)[C@H](O)N(C)C, C8H17NO3

29
C8H17NO3
C -1.49 0.98 -1.15
N -2.23 1.07 0.09
H -4.17 0.91 0.82
H 3.71 -0.98 1.83
H -0.86 2.36 1.03
C 1.75 -0.34 0.07
H 2.04 0.48 0.72
H -1.80 0.05 -1.63
C -1.93 2.28 0.84
H -0.91 2.58 -2.04
H -2.25 3.19 0.32
H -2.44 2.24 1.80
C 3.43 -1.79 1.16
H 1.71 -3.79 0.31
H 2.20 -2.82 -1.09
C 1.57 -2.83 -0.19
H 4.08 -1.75 0.28
H 2.32 -0.26 -0.86
H 1.33 -1.71 1.63
O -1.72 2.04 -2.04
O 0.77 1.79 -1.17
O 0.35 -0.22 -0.24
C 0.00 0.91 -0.86
H -3.86 0.02 -0.67
H 3.61 -2.74 1.67
H -4.06 1.79 -0.72
C 1.97 -1.68 0.73
C -3.66 0.95 -0.14
H 0.53 -2.75 -0.49

Harmonic vibrations (cm^-1): 23, 47, 60, 73, 110, 143, 205, 225, 231, 242, 246, 259, 268, 285, 353, 380, 400, 425, 430, 449, 515, 632, 679, 800, 860, 894, 920, 936, 962, 967, 994, 1024, 1074, 1084, 1093, 1119, 1168, 1191, 1196, 1215, 1223, 1257, 1284, 1306, 1319, 1338, 1381, 1394, 1409, 1417, 1430, 1444, 1469, 1480, 1490, 1495, 1499, 1502, 1511, 1514, 1514, 1522, 1529, 1777, 2994, 2996, 3031, 3032, 3042, 3051, 3071, 3085, 3086, 3101, 3104, 3110, 3120, 3124, 3126, 3130, 3743
Zero-point energy: 668 kJ/mol
Entropy at 298.15 K (vibrations below 60 cm^-1 counted as 60): 499.9 J/(mol K)
Rotational constants (GHz): 1.736, 0.429, 0.404

## COC[P@](CC(C)(C)C)[C@H]1NCC[C@@H](CO)CN1C#N, C14H28N3O2P

48
C14H28N3O2P
C -1.74 -1.60 -1.18
H -3.82 -2.94 0.93
H -2.42 -0.81 -1.53
H 1.34 1.11 0.19
C 0.84 -2.27 -0.20
H 2.16 -4.65 -0.07
H 2.75 -0.59 -1.36
H -1.45 5.90 1.75
C 2.20 -2.62 -0.83
C 0.65 1.78 2.01
C 3.14 -1.42 -0.77
H 1.58 -2.24 -2.88
H -0.29 2.36 -1.02
H -1.83 5.05 -0.33
H 0.56 3.90 2.31
C 2.81 -3.78 -0.04
H -0.07 5.01 -0.52
C -0.86 3.47 0.76
H 1.35 -3.92 -2.35
H -4.19 -1.62 -0.19
H 3.78 -4.06 -0.46
P -0.07 -0.87 -1.01
H -1.98 2.83 -0.97
H 2.97 -3.33 -2.73
H 3.26 -1.08 0.26
H 0.98 -2.01 0.85
N 0.78 0.77 0.96
N -3.74 0.89 1.21
H -1.71 -2.37 -1.97
H -0.86 -0.45 1.28
N -1.50 1.14 0.13
H 2.95 -3.50 1.00
H 1.55 1.75 2.62
C -0.88 4.88 0.20
C -2.69 1.01 0.72
H 0.19 -3.15 -0.23
C -1.15 2.47 -0.36
C 2.01 -3.05 -2.29
H 1.29 3.42 0.79
C -0.43 0.17 0.49
H -1.68 3.38 1.49
O -2.20 -2.15 0.03
C -3.57 -2.50 -0.03
O -0.68 5.88 1.19
H -0.19 1.49 2.65
C 0.46 3.20 1.48
H -3.74 -3.23 -0.82
H 4.12 -1.68 -1.16

Harmonic vibrations (cm^-1): 10, 29, 31, 50, 59, 66, 86, 102, 108, 133, 137, 162, 172, 189, 198, 221, 230, 246, 253, 266, 280, 285, 289, 301, 320, 324, 331, 369, 390, 396, 412, 422, 431, 468, 476, 525, 546, 569, 603, 709, 719, 754, 780, 782, 800, 821, 839, 871, 903, 930, 942, 952, 953, 957, 961, 979, 990, 1040, 1049, 1052, 1058, 1085, 1114, 1141, 1145, 1147, 1150, 1175, 1187, 1205, 1210, 1217, 1226, 1239, 1255, 1285, 1286, 1302, 1311, 1314, 1321, 1337, 1340, 1367, 1382, 1388, 1399, 1400, 1408, 1416, 1423, 1424, 1429, 1445, 1470, 1483, 1484, 1490, 1492, 1493, 1494, 1501, 1502, 1510, 1512, 1512, 1514, 1517, 1524, 2258, 2978, 2992, 3003, 3005, 3014, 3018, 3020, 3024, 3026, 3032, 3038, 3045, 3071, 3072, 3078, 3084, 3086, 3087, 3094, 3095, 3095, 3098, 3100, 3102, 3104, 3145, 3525, 3842
Zero-point energy: 1103 kJ/mol
Entropy at 298.15 K (vibrations below 60 cm^-1 counted as 60): 678.6 J/(mol K)
Rotational constants (GHz): 0.438, 0.190, 0.148